Calculated conformers (gas phase, atoms numbered as in the SMILES, hydrogens last, from a machine-learned potential, ±0.4 kJ/mol)

NN[C@@H]1CCO[C@@H](S(=O)(=O)N[C@H]2CCCCS2)CC1:

conformer  shape                                                                                                                  energy above the lowest (kJ/mol)
1          H20-N1-N2-C3 28°; N1-N2-C3-C4 -162°; O6-C7-S8-O9 57°; C7-S8-N11-C12 91°; S8-N11-C12-C13 101°; N11 on C12 equatorial    0.00
2          H20-N1-N2-C3 33°; N1-N2-C3-C4 -61°; O6-C7-S8-O9 -61°; C7-S8-N11-C12 71°; S8-N11-C12-C13 99°; N11 on C12 axial          0.35
3          H20-N1-N2-C3 -156°; N1-N2-C3-C4 -165°; O6-C7-S8-O9 57°; C7-S8-N11-C12 91°; S8-N11-C12-C13 100°; N11 on C12 equatorial  2.01
4          H20-N1-N2-C3 -29°; N1-N2-C3-C4 -76°; O6-C7-S8-O9 -57°; C7-S8-N11-C12 -95°; S8-N11-C12-C13 129°; N11 on C12 axial       2.87
5          H20-N1-N2-C3 -150°; N1-N2-C3-C4 70°; O6-C7-S8-O9 -53°; C7-S8-N11-C12 -126°; S8-N11-C12-C13 89°; N11 on C12 axial       3.25

NN[C@@H]1CCO[C@H](S(=O)(=O)N[C@@H]2CCCCS2)CC1:

conformer  shape                                                                                                                                                   energy above the lowest (kJ/mol)
1          H20-N1-N2-C3 -91°; N1-N2-C3-C4 -179°; O6-C7-S8-O9 168°; C7-S8-N11-C12 100°; S8-N11-C12-C13 -70°; N11 on C12 axial                                       0.00
2          H20-N1-N2-C3 -86°; N1-N2-C3-C4 -70°; O6-C7-S8-O9 165°; C7-S8-N11-C12 68°; S8-N11-C12-C13 -103°; N11 on C12 axial                                        1.50
3          H20-N1-N2-C3 -90°; N1-N2-C3-C4 -179°; O6-C7-S8-O9 168°; C7-S8-N11-C12 -76°; S8-N11-C12-C13 -84°; N11 on C12 axial                                       1.51
4          H20-N1-N2-C3 -34°; N1-N2-C3-C4 -170°; O6-C7-S8-O9 64°; C7-S8-N11-C12 -73°; S8-N11-C12-C13 -146°; N11 on C12 equatorial; hydrogen bond N2-H···O6 2.29 Å  10.30
5          H20-N1-N2-C3 92°; N1-N2-C3-C4 -63°; O6-C7-S8-O9 47°; C7-S8-N11-C12 -99°; S8-N11-C12-C13 -99°; N11 on C12 equatorial                                     18.80

NN[C@@H]1CCO[C@H](S(=O)(=O)N[C@H]2CCCCS2)CC1:

conformer  shape                                                                                                                                              energy above the lowest (kJ/mol)
1          H20-N1-N2-C3 101°; N1-N2-C3-C4 -63°; O6-C7-S8-O9 -167°; C7-S8-N11-C12 92°; S8-N11-C12-C13 94°; N11 on C12 equatorial                               0.00
2          H20-N1-N2-C3 -88°; N1-N2-C3-C4 -159°; O6-C7-S8-O9 -175°; C7-S8-N11-C12 88°; S8-N11-C12-C13 101°; N11 on C12 equatorial                             5.61
3          H20-N1-N2-C3 146°; N1-N2-C3-C4 -172°; O6-C7-S8-O9 -50°; C7-S8-N11-C12 -114°; S8-N11-C12-C13 79°; N11 on C12 axial; hydrogen bond N2-H···O6 2.13 Å  5.73
4          H20-N1-N2-C3 87°; N1-N2-C3-C4 -162°; O6-C7-S8-O9 63°; C7-S8-N11-C12 104°; S8-N11-C12-C13 93°; N11 on C12 equatorial                                14.55
5          H20-N1-N2-C3 29°; N1-N2-C3-C4 -168°; O6-C7-S8-O9 -56°; C7-S8-N11-C12 101°; S8-N11-C12-C13 -56°                                                     16.56

C=Cc1cocc1N(C)C:

conformer  shape                               energy above the lowest (kJ/mol)
1          C1-C2-C3-C4 163°; C6-C7-N8-C9 -13°  0.00
2          C1-C2-C3-C4 -35°; C6-C7-N8-C9 -7°   2.41

C=C(N)CO/C=C/[Si](C)(C)C:

conformer  shape                                                                                        energy above the lowest (kJ/mol)
1          C1-C2-N3-H14 147°; C1-C2-C4-O5 -133°; C2-C4-O5-C6 -177°; C4-O5-C6-C7 -1°; C6-C7-Si8-C9 0°    0.00
2          C1-C2-N3-H14 -153°; C1-C2-C4-O5 142°; C2-C4-O5-C6 -74°; C4-O5-C6-C7 2°; C6-C7-Si8-C9 120°    0.98
3          C1-C2-N3-H14 -150°; C1-C2-C4-O5 131°; C2-C4-O5-C6 -70°; C4-O5-C6-C7 173°; C6-C7-Si8-C9 120°  4.42
4          C1-C2-N3-H14 147°; C1-C2-C4-O5 -132°; C2-C4-O5-C6 -179°; C4-O5-C6-C7 0°; C6-C7-Si8-C9 -59°   5.69
5          C1-C2-N3-H14 -150°; C1-C2-C4-O5 123°; C2-C4-O5-C6 96°; C4-O5-C6-C7 -6°; C6-C7-Si8-C9 117°    8.15

O=C(Nc1cnoc1)[C@@H]1CC[C@@H]2CNCO[C@@H]21:

conformer  shape                                                                                                                          energy above the lowest (kJ/mol)
1          O1-C2-N3-C4 0°; C2-N3-C4-C5 -179°; O1-C2-C9-C10 -88°; C11 on C12 axial; C9 on C17 equatorial; hydrogen bond N3-H···O16 1.90 Å  0.00
2          O1-C2-N3-C4 0°; C2-N3-C4-C5 -1°; O1-C2-C9-C10 -89°; C11 on C12 axial; C9 on C17 equatorial; hydrogen bond N3-H···O16 1.90 Å    6.45
3          O1-C2-N3-C4 3°; C2-N3-C4-C5 180°; O1-C2-C9-C10 -9°; C11 on C12 axial; C9 on C17 equatorial                                     14.46